Calculated positions (Å), relaxed molecules. Atoms in the order of the SMILES, hydrogens last

COC(=O)c1ccc([S@@](C)=O)cc1

C1: at (-2.401, -1.082, 3.715)
O2: at (-1.949, -0.741, 2.400)
C3: at (-0.718, -0.213, 2.359)
O4: at (-0.037, -0.037, 3.340)
C5: at (-0.290, 0.125, 0.975)
C6: at (0.969, 0.705, 0.810)
C7: at (1.413, 1.044, -0.457)
C8: at (0.598, 0.780, -1.556)
S9: at (1.133, 1.223, -3.208)
C10: at (2.328, -0.114, -3.375)
O11: at (0.018, 0.904, -4.127)
C12: at (-0.660, 0.219, -1.405)
C13: at (-1.105, -0.113, -0.130)
H14: at (-3.394, -1.496, 3.582)
H15: at (-2.431, -0.198, 4.344)
H16: at (-1.735, -1.815, 4.163)
H17: at (1.576, 0.889, 1.685)
H18: at (2.380, 1.513, -0.590)
H19: at (1.792, -1.057, -3.285)
H20: at (3.090, -0.018, -2.604)
H21: at (2.771, -0.015, -4.362)
H22: at (-1.268, 0.053, -2.285)
H23: at (-2.079, -0.554, 0.011)

O=N[C@@H](CO)Cc1ccccc1

O1: at (-2.133, -1.326, 3.098)
N2: at (-1.400, -1.852, 2.293)
C3: at (-1.131, -1.029, 1.076)
C4: at (-2.012, 0.199, 0.950)
O5: at (-1.685, 1.217, 1.878)
C6: at (0.373, -0.729, 1.108)
C7: at (0.850, -0.137, -0.189)
C8: at (1.245, -0.964, -1.240)
C9: at (1.667, -0.422, -2.449)
C10: at (1.696, 0.957, -2.622)
C11: at (1.301, 1.790, -1.580)
C12: at (0.879, 1.246, -0.372)
H13: at (-1.331, -1.717, 0.249)
H14: at (-3.060, -0.093, 1.042)
H15: at (-1.868, 0.626, -0.040)
H16: at (-1.982, 0.910, 2.738)
H17: at (0.903, -1.658, 1.318)
H18: at (0.566, -0.038, 1.929)
H19: at (1.233, -2.038, -1.106)
H20: at (1.977, -1.077, -3.253)
H21: at (2.027, 1.380, -3.559)
H22: at (1.323, 2.863, -1.707)
H23: at (0.563, 1.891, 0.437)

CO[C@@H](C)OC(C)=O

C1: at (0.898, -2.024, -0.394)
O2: at (-0.477, -1.712, -0.246)
C3: at (-0.791, -0.399, -0.554)
C4: at (-2.286, -0.255, -0.545)
O5: at (-0.273, 0.479, 0.468)
C6: at (0.844, 1.184, 0.190)
C7: at (1.236, 2.026, 1.368)
O8: at (1.436, 1.139, -0.857)
H9: at (1.504, -1.493, 0.341)
H10: at (0.991, -3.092, -0.231)
H11: at (1.252, -1.766, -1.394)
H12: at (-0.335, -0.102, -1.499)
H13: at (-2.671, -0.534, 0.433)
H14: at (-2.564, 0.774, -0.759)
H15: at (-2.719, -0.908, -1.298)
H16: at (0.436, 2.728, 1.593)
H17: at (2.151, 2.561, 1.142)
H18: at (1.371, 1.393, 2.241)

CP(C)[C@@H]1N[C@H]1Cc1ccccc1

C1: at (-2.087, -2.917, -1.660)
P2: at (-1.716, -1.119, -1.682)
C3: at (0.082, -1.185, -2.051)
C4: at (-1.605, -0.804, 0.103)
N5: at (-2.770, -0.244, 0.829)
C6: at (-1.611, 0.605, 0.556)
C7: at (-0.770, 1.026, 1.735)
C8: at (0.654, 1.249, 1.302)
C9: at (1.043, 2.461, 0.733)
C10: at (2.338, 2.644, 0.259)
C11: at (3.265, 1.611, 0.348)
C12: at (2.890, 0.400, 0.921)
C13: at (1.595, 0.223, 1.393)
H14: at (-2.063, -3.306, -2.677)
H15: at (-1.371, -3.471, -1.051)
H16: at (-3.088, -3.076, -1.262)
H17: at (0.609, -1.862, -1.377)
H18: at (0.230, -1.521, -3.077)
H19: at (0.510, -0.188, -1.951)
H20: at (-1.037, -1.513, 0.700)
H21: at (-3.505, -0.036, 0.159)
H22: at (-1.722, 1.352, -0.225)
H23: at (-0.826, 0.244, 2.492)
H24: at (-1.182, 1.937, 2.171)
H25: at (0.327, 3.270, 0.663)
H26: at (2.624, 3.591, -0.177)
H27: at (4.272, 1.752, -0.017)
H28: at (3.608, -0.404, 1.004)
H29: at (1.309, -0.720, 1.841)

CP(C)(=O)Cc1ccncc1

C1: at (-0.136, 0.180, -2.127)
P2: at (0.676, 1.232, -0.913)
C3: at (0.235, 2.916, -1.369)
O4: at (2.128, 1.002, -0.789)
C5: at (-0.230, 0.942, 0.639)
C6: at (-0.180, -0.498, 1.056)
C7: at (-1.331, -1.280, 1.096)
C8: at (-1.230, -2.618, 1.460)
N9: at (-0.081, -3.217, 1.776)
C10: at (1.019, -2.460, 1.731)
C11: at (1.027, -1.115, 1.383)
H12: at (0.036, -0.861, -1.860)
H13: at (-1.208, 0.371, -2.171)
H14: at (0.308, 0.370, -3.103)
H15: at (0.616, 3.599, -0.611)
H16: at (0.711, 3.154, -2.320)
H17: at (-0.843, 3.040, -1.462)
H18: at (-1.263, 1.277, 0.529)
H19: at (0.256, 1.578, 1.383)
H20: at (-2.296, -0.858, 0.854)
H21: at (-2.117, -3.239, 1.498)
H22: at (1.947, -2.957, 1.985)
H23: at (1.954, -0.562, 1.338)

CCSSCc1ccc(C)cc1

C1: at (-0.831, -0.261, 3.125)
C2: at (-0.689, 0.845, 2.101)
S3: at (0.803, 1.863, 2.328)
S4: at (2.337, 0.553, 2.102)
C5: at (2.670, 0.608, 0.302)
C6: at (1.489, 0.207, -0.519)
C7: at (0.723, 1.168, -1.174)
C8: at (-0.430, 0.807, -1.865)
C9: at (-0.844, -0.521, -1.926)
C10: at (-2.074, -0.914, -2.694)
C11: at (-0.067, -1.484, -1.277)
C12: at (1.081, -1.126, -0.583)
H13: at (-1.747, -0.825, 2.944)
H14: at (0.010, -0.950, 3.058)
H15: at (-0.864, 0.144, 4.135)
H16: at (-0.696, 0.459, 1.083)
H17: at (-1.497, 1.575, 2.189)
H18: at (3.008, 1.611, 0.049)
H19: at (3.504, -0.084, 0.178)
H20: at (1.020, 2.207, -1.124)
H21: at (-1.018, 1.571, -2.357)
H22: at (-2.796, -0.100, -2.721)
H23: at (-2.554, -1.784, -2.249)
H24: at (-1.822, -1.167, -3.726)
H25: at (-0.370, -2.522, -1.309)
H26: at (1.655, -1.884, -0.066)